## Proton affinities, calculated (isolated molecules, 298.15 K, machine-learned potential, ±0.02 eV)

### O=C1CC(F)CN1F

| ion formed | atom | proton affinity (eV) |
| --- | --- | --- |
| [OH+]=C1CC(F)CN1F | O | 8.671 |

### CC1CC(=O)N(Br)C1

| ion formed | atom | proton affinity (eV) |
| --- | --- | --- |
| CC1CC(=[OH+])N(Br)C1 | O | 9.155 |

### NC(CO)C(=O)OCCc1ccccc1

| ion formed | atom | proton affinity (eV) |
| --- | --- | --- |
| [NH3+]C(CO)C(=O)OCCc1ccccc1 | N | 9.835 |
| NC(CO)C(=[OH+])OCCc1ccccc1 | O | 9.415 |

### C#Cc1cccnc1C=C

| ion formed | atom | proton affinity (eV) |
| --- | --- | --- |
| C#Cc1ccc[nH+]c1C=C | N | 9.699 |

### CN(C)CC=CCCl

| ion formed | atom | proton affinity (eV) |
| --- | --- | --- |
| C[NH+](C)CC=CCCl | N | 10.009 |